# Computed geometry (isolated molecules, Å, at the energy minimum)

## C=CO[C@@H](/C=C/Br)NC(C)=O, C7H10BrNO2

Rotational constants (GHz): 1.371, 0.306, 0.264

21
C=CO[C@@H](/C=C/Br)NC(C)=O C7H10BrNO2
H -1.321 -3.390 -0.464
H 0.736 -1.190 -0.759
C -0.716 -2.966 0.336
H 2.131 1.839 1.750
C -0.950 -1.478 0.377
H -1.050 -3.394 1.276
Br 0.423 2.442 -4.235
N -0.024 -0.728 -0.291
H 0.603 1.094 3.449
H 1.458 2.425 -1.936
H -1.050 0.688 -2.366
H -0.601 0.452 2.196
O -1.908 -0.982 0.941
O 1.074 1.306 0.133
C 0.337 0.938 2.416
H 0.326 -3.223 0.162
C 0.620 1.960 -2.427
H -0.974 1.011 0.170
C 1.194 1.366 1.493
C -0.090 0.707 -0.392
C -0.218 1.123 -1.829

## C=CO[C@@H](/C=C\Br)P(C)C, C7H12BrOP

Rotational constants (GHz): 1.034, 0.503, 0.405

22
C=CO[C@@H](/C=C\Br)P(C)C C7H12BrOP
Br 0.942 -2.133 2.802
H -0.113 2.821 2.781
H -1.132 0.096 -2.298
C -0.032 1.946 2.156
H -1.935 -0.716 0.721
C -0.919 -0.890 1.058
O -0.300 1.116 -0.103
H 1.052 -0.074 0.912
H -0.623 -1.332 -3.225
H 1.295 1.019 -2.087
H -1.555 -2.242 2.569
C 0.152 -0.175 0.299
H -0.678 3.007 0.445
C -0.747 -1.729 2.073
C 1.769 0.044 -1.982
P 0.656 -1.179 -1.188
C -0.840 -0.951 -2.228
H 0.290 1.023 2.612
H 2.679 0.145 -1.391
H -1.666 -1.534 -1.822
H 2.049 -0.331 -2.966
C -0.344 2.069 0.866